Conformers of CO[C@](O)(CC(F)F)c1ccc([N+](=O)[O-])cc1 (computed, gas phase, atoms numbered as in the SMILES, hydrogens last, ±0.1 kcal/mol)

conformer	shape	energy above the lowest (kcal/mol)
1	C1-O2-C3-O4 -56°; O2-C3-O4-H21 -72°; O2-C3-C5-C6 51°; C3-C5-C6-F7 61°; O2-C3-C9-C10 41°	0.00
2	C1-O2-C3-O4 -58°; O2-C3-O4-H21 -75°; O2-C3-C5-C6 172°; C3-C5-C6-F7 166°; O2-C3-C9-C10 -137°	2.15
3	C1-O2-C3-O4 61°; O2-C3-O4-H21 60°; O2-C3-C5-C6 -62°; C3-C5-C6-F7 72°; O2-C3-C9-C10 19°	3.00
4	C1-O2-C3-O4 -54°; O2-C3-O4-H21 -65°; O2-C3-C5-C6 -54°; C3-C5-C6-F7 167°; O2-C3-C9-C10 30°	3.23
5	C1-O2-C3-O4 -55°; O2-C3-O4-H21 -66°; O2-C3-C5-C6 54°; C3-C5-C6-F7 44°; O2-C3-C9-C10 -141°	3.27